# Computed conformers (gas phase, atoms numbered as in the SMILES, hydrogens last, machine-learned potential, ±0.4 kJ/mol)

## COc1c(C=O)cc(C)c2cc(Cc3cnno3)ccc12

conformer	shape	energy above the lowest (kJ/mol)
1	C1-O2-C3-C4 92°; C3-C4-C5-O6 -178°; C11-C12-C13-C14 -100°; C12-C13-C14-C15 3°	0.00
2	C1-O2-C3-C4 -91°; C3-C4-C5-O6 177°; C11-C12-C13-C14 -104°; C12-C13-C14-C15 3°	0.05
3	C1-O2-C3-C4 92°; C3-C4-C5-O6 -178°; C11-C12-C13-C14 94°; C12-C13-C14-C15 -3°	0.24
4	C1-O2-C3-C4 -93°; C3-C4-C5-O6 177°; C11-C12-C13-C14 -133°; C12-C13-C14-C15 -117°	3.80
5	C1-O2-C3-C4 92°; C3-C4-C5-O6 -178°; C11-C12-C13-C14 -128°; C12-C13-C14-C15 59°	5.00

## CC(=O)N[C@@H]1CCC[C@H](S(=O)(=O)Nc2cnccc2S(N)(=O)=O)C1

conformer	shape	energy above the lowest (kJ/mol)
1	C1-C2-N4-C5 -177°; C2-N4-C5-C6 73°; C8-C9-S10-O11 -175°; C9-S10-N13-C14 98°; S10-N13-C14-C15 45°; N4 on C5 equatorial; S10 on C9 equatorial; hydrogen bond N21-H···O3 1.86 Å	0.00
2	C1-C2-N4-C5 -174°; C2-N4-C5-C6 -166°; C8-C9-S10-O11 71°; C9-S10-N13-C14 -50°; S10-N13-C14-C15 -37°; N4 on C5 equatorial; S10 on C9 equatorial; hydrogen bond N13-H···O22 2.02 Å	8.16
3	C1-C2-N4-C5 -174°; C2-N4-C5-C6 -146°; C8-C9-S10-O11 -178°; C9-S10-N13-C14 76°; S10-N13-C14-C15 47°; N4 on C5 equatorial; S10 on C9 equatorial; hydrogen bond N13-H···O23 1.99 Å	13.64
4	C1-C2-N4-C5 -178°; C2-N4-C5-C6 -82°; C8-C9-S10-O11 -71°; C9-S10-N13-C14 -55°; S10-N13-C14-C15 -44°; N4 on C5 equatorial; S10 on C9 equatorial; hydrogen bond N13-H···O22 1.87 Å	17.38
5	C1-C2-N4-C5 -175°; C2-N4-C5-C6 -154°; C8-C9-S10-O11 -47°; C9-S10-N13-C14 65°; S10-N13-C14-C15 20°; N4 on C5 equatorial; S10 on C9 equatorial; hydrogen bond N13-H···O23 2.02 Å	17.40

## N#Cc1cccc(OC(F)(F)F)c1

conformer	shape	energy above the lowest (kJ/mol)
1	C6-C7-O8-C9 1°; C7-O8-C9-F10 179°	0.00
2	C6-C7-O8-C9 -179°; C7-O8-C9-F10 -61°	0.03